Conformers of CN(C)CC(=O)c1cnc2cnc(O)nc2c1NC(=O)C/C=N/O, calculated (gas phase, atoms numbered as in the SMILES, hydrogens last, ±0.004 eV):

{"conformer": "1", "shape": "C1-N2-C4-C5 73°; N2-C4-C5-O6 -97°; C4-C5-C7-C8 -58°; N12-C13-O14-H35 0°; C16-C17-N18-C19 140°; hydrogen bond N18-H···N23 2.12 Å", "relative_energy_ev": 0.000}
{"conformer": "2", "shape": "C1-N2-C4-C5 73°; N2-C4-C5-O6 -142°; C4-C5-C7-C8 -134°; N12-C13-O14-H35 0°; C16-C17-N18-C19 -137°", "relative_energy_ev": 0.032}
{"conformer": "3", "shape": "C1-N2-C4-C5 66°; N2-C4-C5-O6 -73°; C4-C5-C7-C8 -131°; N12-C13-O14-H35 0°; C16-C17-N18-C19 -145°", "relative_energy_ev": 0.079}
{"conformer": "4", "shape": "C1-N2-C4-C5 65°; N2-C4-C5-O6 1°; C4-C5-C7-C8 -57°; N12-C13-O14-H35 0°; C16-C17-N18-C19 143°", "relative_energy_ev": 0.083}
{"conformer": "5", "shape": "C1-N2-C4-C5 -166°; N2-C4-C5-O6 -2°; C4-C5-C7-C8 -56°; N12-C13-O14-H35 180°; C16-C17-N18-C19 142°", "relative_energy_ev": 0.097}